A distorted molecule, calculated forces (kcal/mol/Å, ±0.2) and positions (Å). Atoms in the order of the SMILES, hydrogens last

**N#CC1=C[C@@H](c2ccco2)C1**

Energy above the relaxed shape: 195.5 kcal/mol

| atom | Fx (kcal/mol/Å) | Fy (kcal/mol/Å) | Fz (kcal/mol/Å) | x (Å) | y (Å) | z (Å) |
| --- | --- | --- | --- | --- | --- | --- |
| N1 | 12.5 | 27.6 | 127.8 | 0.348 | -0.465 | -4.805 |
| C2 | -24.2 | -52.2 | -84.6 | 0.449 | -0.275 | -3.602 |
| C3 | 55.7 | 45.7 | -71.5 | 0.498 | -0.345 | -2.117 |
| C4 | -1.9 | 106.3 | 76.6 | 1.194 | 0.563 | -1.440 |
| C5 | 279.2 | -160.1 | -421.3 | 0.902 | -0.225 | 0.152 |
| C6 | -324.6 | 150.0 | 279.4 | 0.191 | 0.160 | 1.013 |
| C7 | -338.6 | 85.0 | -176.3 | 0.203 | 0.236 | 2.375 |
| C8 | -123.6 | 16.6 | 32.0 | -1.022 | 0.773 | 2.809 |
| C9 | 238.5 | -60.9 | 98.7 | -2.078 | 0.961 | 1.644 |
| O10 | 39.4 | -19.1 | -31.6 | -1.338 | 0.640 | 0.595 |
| C11 | -112.9 | -126.6 | 71.1 | 0.482 | -1.302 | -1.054 |
| H12 | -16.0 | -65.4 | -9.4 | 1.522 | 1.715 | -1.518 |
| H13 | -5.9 | 15.8 | 20.2 | 1.885 | -0.662 | 0.369 |
| H14 | 311.0 | -59.9 | 170.2 | 0.980 | 0.097 | 2.712 |
| H15 | 29.4 | -3.2 | -56.7 | -1.418 | 0.876 | 3.921 |
| H16 | -69.7 | 23.3 | -8.0 | -3.033 | 1.271 | 1.615 |
| H17 | 68.3 | 22.9 | -13.7 | -0.698 | -1.697 | -0.810 |
| H18 | -16.8 | 54.1 | -2.8 | 1.060 | -2.335 | -1.098 |